**Computed conformers of C=Cc1ccncc1Sc1coc(S)c1 (gas phase, atoms numbered as in the SMILES, hydrogens last, ±0.4 kJ/mol)**

conformer: shape | ΔE (kJ/mol)
1: C1-C2-C3-C4 -32°; C7-C8-S9-C10 -26°; C8-S9-C10-C11 115°; O12-C13-S14-H23 -74° | 0.0
2: C1-C2-C3-C4 -32°; C7-C8-S9-C10 118°; C8-S9-C10-C11 130°; O12-C13-S14-H23 74° | 0.2
3: C1-C2-C3-C4 25°; C7-C8-S9-C10 -115°; C8-S9-C10-C11 18°; O12-C13-S14-H23 75° | 2.8
4: C1-C2-C3-C4 -24°; C7-C8-S9-C10 111°; C8-S9-C10-C11 -12°; O12-C13-S14-H23 73° | 3.0
5: C1-C2-C3-C4 -31°; C7-C8-S9-C10 120°; C8-S9-C10-C11 134°; O12-C13-S14-H23 -175° | 6.9